Proton affinities of CCCC(O)CCc1ccccc1, calculated (gas phase, 298.15 K, machine-learned potential, ±2 kJ/mol):

| ion formed | atom | proton affinity (kJ/mol) |
| --- | --- | --- |
| CCCC([OH2+])CCc1ccccc1 | O | 856.8 |